## Conformers of CC(=O)OC=C=CN(C)C (calculated, gas phase, atoms numbered as in the SMILES, hydrogens last, from a machine-learned potential, ±0.004 eV)

conformer	shape	ΔE (eV)
1	C1-C2-O4-C5 179°; C2-O4-C5-C6 178°; C6-C7-N8-C9 9°	0.000
2	C1-C2-O4-C5 179°; C2-O4-C5-C6 180°; C6-C7-N8-C9 -145°	0.000
3	C1-C2-O4-C5 -179°; C2-O4-C5-C6 -176°; C6-C7-N8-C9 -145°	0.001
4	C1-C2-O4-C5 177°; C2-O4-C5-C6 173°; C6-C7-N8-C9 8°	0.002